Relaxed molecules: calculated positions (Å); atoms in no particular order

32
C10H20NP
C -1.256 0.237 -1.303
H -1.403 3.534 -3.099
H 0.895 1.067 1.852
H -4.157 0.730 -2.198
N -0.497 -1.438 0.299
H -3.017 0.785 -3.556
H -3.910 2.242 -3.077
H 0.084 -2.597 1.919
C 1.525 -1.017 1.689
C 0.107 -1.547 1.615
P -2.089 1.812 -1.520
C -0.950 2.617 -2.720
H -0.019 2.878 -2.218
H 1.434 -0.725 3.849
H 0.400 -3.201 -0.317
C -1.053 -0.238 -0.055
C 1.763 0.499 1.510
H 3.826 0.231 2.187
H 0.911 -1.778 -1.249
H 2.837 -1.719 3.407
H -0.726 1.962 -3.563
C 0.064 -2.259 -0.747
H 2.174 -1.578 1.012
H -0.521 -0.991 2.315
H -1.381 0.357 0.791
H 2.053 0.863 0.527
C 2.841 0.410 2.613
H 2.904 1.226 3.328
H -0.917 -0.321 -2.172
H -0.698 -2.470 -1.495
C -3.416 1.344 -2.707
C 2.188 -0.909 3.081

Bonds of each atom but hydrogen, with their lengths:
C1: P11 1.795, C16 1.351, H29 1.087
N5: C10 1.452, C16 1.369, C22 1.443
C9: C10 1.516, C17 1.545, H23 1.093, C32 1.546
C10: N5 1.452, H8 1.093, C9 1.516, H24 1.092
P11: C1 1.795, C12 1.840, C31 1.841
C12: H2 1.091, P11 1.840, H13 1.089, H21 1.091
C16: C1 1.351, N5 1.369, H25 1.085
C17: H3 1.092, C9 1.545, H26 1.088, C27 1.545
C22: N5 1.443, H15 1.089, H19 1.096, H30 1.088
C27: C17 1.545, H18 1.088, H28 1.087, C32 1.544
C31: H4 1.089, H6 1.092, H7 1.090, P11 1.841
C32: C9 1.546, H14 1.092, H20 1.088, C27 1.544

Double bond: C1=C16

SMILES: CN(/C=C/P(C)C)CC1CCC1

Atoms in the order of the SMILES: C22, N5, C16, C1, P11, C31, C12, C10, C9, C32, C27, C17


30
C13H14BNO
H -1.615 -2.342 2.389
H 2.065 -2.852 -0.854
C -1.131 3.258 -1.833
C 1.253 -2.735 -0.149
C 0.353 -3.135 2.059
O -0.730 0.940 -1.532
C 0.184 2.506 0.050
C -0.539 2.236 -1.105
C -0.034 -1.442 -1.915
H 0.617 1.692 0.613
C -0.250 4.860 -0.260
H -1.435 5.371 -1.976
C -0.807 -2.459 1.678
H -0.365 -3.832 3.822
B 0.303 0.067 -1.668
H 1.157 -4.375 3.449
C 0.328 3.825 0.466
H 0.672 -1.912 -2.600
H -1.834 -1.407 0.126
H -1.043 -1.576 -2.304
H 2.295 -3.778 1.409
C -0.980 4.572 -1.409
C -0.928 -1.934 0.399
H 1.422 0.458 -1.517
H -1.697 3.013 -2.721
C 1.385 -3.263 1.129
N 0.504 -3.611 3.366
H 0.891 4.040 1.364
H -0.137 5.883 0.070
C 0.092 -2.071 -0.544

Bonds of each atom but hydrogen, with their lengths:
C3: C8 1.387, C22 1.389, H25 1.081
C4: H2 1.082, C26 1.389, C30 1.395
C5: C13 1.396, C26 1.395, N27 1.399
O6: C8 1.378, B15 1.359
C7: C8 1.389, H10 1.080, C17 1.391
C8: C3 1.387, O6 1.378, C7 1.389
C9: B15 1.566, H18 1.090, H20 1.090, C30 1.514
C11: C17 1.390, C22 1.391, H29 1.081
C13: H1 1.083, C5 1.396, C23 1.388
B15: O6 1.359, C9 1.566, H24 1.195
C17: C7 1.391, C11 1.390, H28 1.081
C22: C3 1.389, C11 1.391, H12 1.080
C23: C13 1.388, H19 1.083, C30 1.396
C26: C4 1.389, C5 1.395, H21 1.082
N27: C5 1.399, H14 1.006, H16 1.008
C30: C4 1.395, C9 1.514, C23 1.396

Aromatic bonds: C3:C8, C3:C22, C4:C26, C4:C30, C5:C13, C5:C26, C7:C8, C7:C17, C11:C17, C11:C22, C13:C23, C23:C30

SMILES: Nc1ccc(CBOc2ccccc2)cc1

Atoms in the order of the SMILES: N27, C5, C26, C4, C30, C9, B15, O6, C8, C7, C17, C11, C22, C3, C23, C13


27
C12H11F3S
C 0.982 -2.279 0.272
C 3.372 -1.415 2.688
H -1.822 -1.631 1.210
C -1.317 -0.235 -0.334
S -0.562 -2.901 -0.418
C 1.052 -2.378 1.795
C -0.860 0.713 0.577
H 1.765 -2.887 -0.179
H -1.016 1.608 -3.171
C 2.318 -1.855 2.305
H -0.099 2.702 0.864
H 1.135 -1.250 -0.054
H 0.231 -1.820 2.244
C -0.461 1.976 0.151
C -0.137 3.666 -1.663
H 0.930 -3.419 2.097
C -1.714 -1.606 0.126
H -1.699 -0.640 -2.407
F -1.195 4.490 -1.694
H 4.298 -1.031 3.038
F 0.770 4.231 -0.860
C -1.366 0.098 -1.690
C -0.976 1.355 -2.123
C -0.520 2.293 -1.198
F 0.376 3.650 -2.898
H -2.669 -1.901 -0.308
H -0.813 0.466 1.630

Bonds of each atom but hydrogen, with their lengths:
C1: S5 1.802, C6 1.528, H8 1.089, H12 1.090
C2: C10 1.205, H20 1.062
C4: C7 1.392, C17 1.500, C22 1.397
S5: C1 1.802, C17 1.817
C6: C1 1.528, C10 1.462, H13 1.089, H16 1.091
C7: C4 1.392, C14 1.391, H27 1.083
C10: C2 1.205, C6 1.462
C14: C7 1.391, H11 1.080, C24 1.387
C15: F19 1.341, F21 1.337, C24 1.499, F25 1.337
C17: H3 1.090, C4 1.500, S5 1.817, H26 1.090
F19: C15 1.341
F21: C15 1.337
C22: C4 1.397, H18 1.081, C23 1.386
C23: H9 1.079, C22 1.386, C24 1.394
C24: C14 1.387, C15 1.499, C23 1.394
F25: C15 1.337

Triple bond: C2#C10
Aromatic bonds: C4:C7, C4:C22, C7:C14, C14:C24, C22:C23, C23:C24

SMILES: C#CCCSCc1ccc(C(F)(F)F)cc1

Atoms in the order of the SMILES: C2, C10, C6, C1, S5, C17, C4, C22, C23, C24, C15, F19, F21, F25, C14, C7


20
C5H11BO3
H -0.670 -1.517 0.559
C 0.704 0.193 0.115
H 0.867 -0.265 2.204
B -1.035 -0.831 -1.513
H -2.281 0.960 0.230
H 1.350 0.194 -0.768
H 0.282 2.131 1.161
H -0.229 2.067 -0.539
C -0.653 -0.584 -0.011
O 2.588 0.591 1.619
O -0.747 -1.992 -2.182
H -1.491 0.466 1.737
H -0.340 -2.654 -1.623
H 3.168 0.614 0.856
C 1.499 -0.267 1.316
H 1.847 -1.295 1.159
C -1.346 0.627 0.671
C -0.097 1.486 0.371
H -1.781 -0.091 -3.138
O -1.635 0.164 -2.224

Bonds of each atom but hydrogen, with their lengths:
C2: H6 1.094, C9 1.569, C15 1.512, C18 1.542
B4: C9 1.569, O11 1.371, O20 1.362
C9: H1 1.093, C2 1.569, B4 1.569, C17 1.553
O10: H14 0.959, C15 1.419
O11: B4 1.371, H13 0.957
C15: C2 1.512, H3 1.090, O10 1.419, H16 1.097
C17: H5 1.086, C9 1.553, H12 1.088, C18 1.545
C18: C2 1.542, H7 1.088, H8 1.088, C17 1.545
O20: B4 1.362, H19 0.960

SMILES: OC[C@@H]1CC[C@H]1B(O)O

Atoms in the order of the SMILES: O10, C15, C2, C18, C17, C9, B4, O11, O20